Enthalpies of homolysis (calculated, gas phase, 298.15 K, some bonds left out, from a machine-learned potential, ±0.03 eV)

CC(=O)NC(CCO)C(=O)NCS(C)(=O)=O:

{"bond": "C-S", "radicals_formed": "[CH2]NC(=O)C(CCO)NC(C)=O + C[S](=O)=O", "enthalpy_of_homolysis_ev": 2.847}
{"bond": "C-S", "radicals_formed": "CC(=O)NC(CCO)C(=O)NC[S](=O)=O + methyl radical ([CH3])", "enthalpy_of_homolysis_ev": 3.116}
{"bond": "C-C", "radicals_formed": "CC(=O)N[CH]C(=O)NCS(C)(=O)=O + [CH2]CO", "enthalpy_of_homolysis_ev": 3.404}
{"bond": "C-C", "radicals_formed": "CC(=O)N[CH]CCO + CS(=O)(=O)CN[C]=O", "enthalpy_of_homolysis_ev": 3.717}
{"bond": "C-C", "radicals_formed": "[CH2]C(NC(C)=O)C(=O)NCS(C)(=O)=O + [CH2]O", "enthalpy_of_homolysis_ev": 3.845}
{"bond": "C-C", "radicals_formed": "methyl radical ([CH3]) + CS(=O)(=O)CNC(=O)C(CCO)N[C]=O", "enthalpy_of_homolysis_ev": 3.894}
{"bond": "C-N", "radicals_formed": "CC([NH])=O + CS(=O)(=O)CNC(=O)[CH]CCO", "enthalpy_of_homolysis_ev": 4.021}
{"bond": "C-H", "radicals_formed": "CC(=O)NC(C[CH]O)C(=O)NCS(C)(=O)=O + hydrogen atom ([H])", "enthalpy_of_homolysis_ev": 4.118}
{"bond": "C-O", "radicals_formed": "[CH2]CC(NC(C)=O)C(=O)NCS(C)(=O)=O + hydroxyl radical ([OH])", "enthalpy_of_homolysis_ev": 4.131}
{"bond": "C-H", "radicals_formed": "CC(=O)NC(CCO)C(=O)N[CH]S(C)(=O)=O + hydrogen atom ([H])", "enthalpy_of_homolysis_ev": 4.140}
{"bond": "C-H", "radicals_formed": "[CH2]C(=O)NC(CCO)C(=O)NCS(C)(=O)=O + hydrogen atom ([H])", "enthalpy_of_homolysis_ev": 4.267}
{"bond": "C-N", "radicals_formed": "acetyl radical (C[C]=O) + CS(=O)(=O)CNC(=O)C([NH])CCO", "enthalpy_of_homolysis_ev": 4.303}
{"bond": "C-H", "radicals_formed": "CC(=O)NC([CH]CO)C(=O)NCS(C)(=O)=O + hydrogen atom ([H])", "enthalpy_of_homolysis_ev": 4.304}
{"bond": "C-N", "radicals_formed": "CC(=O)NC(CCO)C([NH])=O + [CH2]S(C)(=O)=O", "enthalpy_of_homolysis_ev": 4.483}
{"bond": "C-N", "radicals_formed": "CC(=O)NC([C]=O)CCO + CS(=O)(=O)C[NH]", "enthalpy_of_homolysis_ev": 4.484}
{"bond": "C-H", "radicals_formed": "[CH2]S(=O)(=O)CNC(=O)C(CCO)NC(C)=O + hydrogen atom ([H])", "enthalpy_of_homolysis_ev": 4.518}
{"bond": "O-H", "radicals_formed": "CC(=O)NC(CC[O])C(=O)NCS(C)(=O)=O + hydrogen atom ([H])", "enthalpy_of_homolysis_ev": 4.616}
{"bond": "N-H", "radicals_formed": "CC(=O)[N]C(CCO)C(=O)NCS(C)(=O)=O + hydrogen atom ([H])", "enthalpy_of_homolysis_ev": 4.758}
{"bond": "N-H", "radicals_formed": "CC(=O)NC(CCO)C(=O)[N]CS(C)(=O)=O + hydrogen atom ([H])", "enthalpy_of_homolysis_ev": 4.857}

O=C(Cc1ccccc1)NCO:

{"bond": "C-C", "radicals_formed": "O=[C]NCO + benzyl radical ([CH2]c1ccccc1)", "enthalpy_of_homolysis_ev": 3.377}
{"bond": "C-H", "radicals_formed": "O=C([CH]c1ccccc1)NCO + hydrogen atom ([H])", "enthalpy_of_homolysis_ev": 3.733}
{"bond": "C-H", "radicals_formed": "O=C(Cc1ccccc1)N[CH]O + hydrogen atom ([H])", "enthalpy_of_homolysis_ev": 4.013}
{"bond": "C-O", "radicals_formed": "[CH2]NC(=O)Cc1ccccc1 + hydroxyl radical ([OH])", "enthalpy_of_homolysis_ev": 4.023}
{"bond": "C-N", "radicals_formed": "[NH]C(=O)Cc1ccccc1 + [CH2]O", "enthalpy_of_homolysis_ev": 4.303}
{"bond": "C-N", "radicals_formed": "O=[C]Cc1ccccc1 + [NH]CO", "enthalpy_of_homolysis_ev": 4.305}
{"bond": "C-C", "radicals_formed": "[CH2]C(=O)NCO + phenyl radical ([c]1ccccc1)", "enthalpy_of_homolysis_ev": 4.335}
{"bond": "O-H", "radicals_formed": "[O]CNC(=O)Cc1ccccc1 + hydrogen atom ([H])", "enthalpy_of_homolysis_ev": 4.670}
{"bond": "N-H", "radicals_formed": "O=C(Cc1ccccc1)[N]CO + hydrogen atom ([H])", "enthalpy_of_homolysis_ev": 4.755}
{"bond": "C-H", "radicals_formed": "O=C(Cc1c[c]ccc1)NCO + hydrogen atom ([H])", "enthalpy_of_homolysis_ev": 4.892}
{"bond": "C-H", "radicals_formed": "O=C(Cc1[c]cccc1)NCO + hydrogen atom ([H])", "enthalpy_of_homolysis_ev": 4.897}
{"bond": "C-H", "radicals_formed": "O=C(Cc1cc[c]cc1)NCO + hydrogen atom ([H])", "enthalpy_of_homolysis_ev": 4.904}